Heats of reaction (computed, isolated molecules, 298.15 K, machine-learned potential, ±0.05 eV)

reaction	type	ΔH (eV)	Gibbs energy of reaction (eV)
N#Cc1ccc(C(=S)Cc2ccncc2)cc1 + nitric acid, O[N+](=O)[O-] → N#Cc1ccc(C(=S)Cc2ccncc2)c([N+](=O)[O-])c1 + water, O	nitration of the aromatic ring with nitric acid	-1.031	-0.960